**Vibrations, calculated (isolated molecules, harmonic)**

**C#CC[C@H]1CC[C@@H](c2ccc(OC)cc2)C1=O, C15H16O2**

Harmonic vibrations (cm^-1): 20, 49, 61, 70, 98, 109, 151, 180, 215, 239, 260, 290, 325, 335, 348, 378, 423, 424, 487, 499, 531, 555, 602, 638, 649, 652, 662, 669, 724, 738, 809, 826, 826, 845, 856, 900, 928, 952, 955, 975, 995, 1029, 1040, 1061, 1083, 1102, 1137, 1154, 1175, 1183, 1187, 1203, 1212, 1224, 1238, 1259, 1282, 1296, 1314, 1332, 1337, 1345, 1347, 1359, 1381, 1450, 1476, 1480, 1501, 1506, 1514, 1518, 1554, 1627, 1661, 1794, 2176, 3022, 3029, 3048, 3054, 3060, 3077, 3090, 3098, 3110, 3116, 3157, 3187, 3192, 3207, 3219, 3459
Zero-point energy: 717.2 kJ/mol
Entropy at 298.15 K (vibrations below 60 cm^-1 counted as 60): 525.5 J/(mol K)
Rotational constants (GHz): 0.890, 0.303, 0.288

**C[C@H](C(=O)CC(F)(F)F)n1nnnc1C(=O)Cc1nnsn1, C9H8F3N7O2S**

Harmonic vibrations (cm^-1): 14, 17, 32, 42, 44, 60, 72, 113, 124, 132, 158, 184, 199, 221, 245, 251, 278, 299, 318, 336, 356, 370, 431, 527, 534, 540, 551, 556, 595, 618, 642, 658, 702, 707, 726, 732, 758, 807, 835, 863, 874, 876, 923, 950, 1010, 1021, 1022, 1055, 1064, 1084, 1112, 1133, 1155, 1184, 1197, 1214, 1231, 1291, 1295, 1307, 1317, 1322, 1335, 1344, 1392, 1419, 1427, 1455, 1461, 1488, 1496, 1507, 1508, 1539, 1756, 1807, 3064, 3074, 3076, 3087, 3126, 3135, 3147, 3162
Zero-point energy: 514.9 kJ/mol
Entropy at 298.15 K (vibrations below 60 cm^-1 counted as 60): 616.5 J/(mol K)
Rotational constants (GHz): 0.583, 0.125, 0.113